Calculated proton affinities of NC(=O)c1cnc([N+](=O)[O-])cn1 (gas phase, 298.15 K, from a machine-learned potential, ±0.02 eV)

ion formed	atom	proton affinity (eV)
NC(=[OH+])c1cnc([N+](=O)[O-])cn1	O	8.587
NC(=O)c1cnc([N+](=O)[O-])c[nH+]1	N	8.555
NC(=O)c1c[nH+]c([N+](=O)[O-])cn1	N	8.519